Calculated positions (Å) and forces (meV/Å, ±9), distorted molecules. Atoms in the order of the SMILES, hydrogens last

CC(C)CCC(=O)O

Energy above the relaxed shape: 1825 meV

Positions:
C1 0.698 -1.517 1.676
C2 0.496 -0.353 0.714
C3 0.588 0.715 1.666
C4 -0.837 -0.520 -0.015
C5 -1.113 0.525 -1.086
C6 -0.177 0.424 -2.258
O7 0.483 -0.538 -2.556
O8 -0.172 1.557 -2.993
H9 0.675 -2.470 1.149
H10 1.654 -1.436 2.192
H11 -0.090 -1.528 2.432
H12 1.294 -0.383 -0.031
H13 1.508 1.040 2.025
H14 -0.248 1.059 2.176
H15 0.536 1.831 0.795
H16 -0.867 -1.508 -0.476
H17 -1.645 -0.482 0.721
H18 -2.119 0.397 -1.493
H19 -1.072 1.541 -0.698
H20 0.419 1.390 -3.738

Forces:
C1 10 -1433 -456
C2 -64 -2863 172
C3 -277 6948 -4920
C4 -47 234 116
C5 -8 8 -9
C6 6 33 -22
O7 3 5 27
O8 -28 -37 44
H9 18 -246 91
H10 -7 -4 -41
H11 -5 10 -51
H12 60 297 192
H13 1558 -356 1195
H14 -1444 -331 1525
H15 105 -2286 2104
H16 68 28 36
H17 -5 -15 -7
H18 6 -8 10
H19 29 16 20
H20 22 -2 -27

Bond to hydrogen, length, relaxed length, force on H away from its neighbour:
C1–H9 1.089 1.089 171
C1–H10 1.089 1.089 -26
C1–H11 1.092 1.092 -32
C2–H12 1.092 1.092 -95
C3–H13 1.040 1.089 1680
C3–H14 1.038 1.093 1803
C3–H15 1.417 1.090 -3098
C4–H16 1.091 1.091 -42
C4–H17 1.094 1.094 -2
C5–H18 1.093 1.093 -8
C5–H19 1.088 1.088 23
O8–H20 0.966 0.966 35

COCCSCCCO

Energy above the relaxed shape: 588 meV

Positions:
C1 2.309 -1.094 1.331
O2 1.069 -0.845 0.701
C3 0.864 -1.812 -0.383
C4 -0.575 -1.487 -0.899
S5 -0.605 -0.160 -2.127
C6 -0.095 1.343 -1.245
C7 -1.207 2.100 -0.531
C8 -1.821 1.359 0.643
O9 -0.886 1.054 1.660
H10 3.125 -1.062 0.605
H11 2.455 -0.317 2.074
H12 2.306 -2.071 1.821
H13 0.736 -2.805 0.174
H14 1.551 -1.813 -1.059
H15 -0.918 -2.354 -1.467
H16 -1.300 -1.314 -0.104
H17 0.323 1.966 -2.036
H18 0.718 1.095 -0.569
H19 -1.997 2.338 -1.246
H20 -0.791 3.044 -0.168
H21 -2.579 1.987 1.110
H22 -2.328 0.458 0.287
H23 -0.264 0.392 1.334

Forces:
C1 19 108 108
O2 589 -643 -1184
C3 -7070 -352 6740
C4 1232 -205 -629
S5 -152 79 -116
C6 10 -25 6
C7 19 29 -9
C8 -1 24 36
O9 -12 7 -2
H10 42 20 47
H11 42 3 33
H12 7 -10 -2
H13 660 884 -1018
H14 4317 184 -4134
H15 -70 31 -33
H16 387 -74 182
H17 -11 1 -5
H18 3 2 13
H19 -6 2 0
H20 -11 -18 3
H21 24 -15 -13
H22 -15 -23 -6
H23 -3 -8 -18

Bond to hydrogen, length, relaxed length, force on H away from its neighbour:
C1–H10 1.093 1.093 1
C1–H11 1.085 1.085 30
C1–H12 1.093 1.093 8
C3–H13 1.146 1.098 -1335
C3–H14 0.964 1.095 5976
C4–H15 1.092 1.092 15
C4–H16 1.090 1.090 -136
C6–H17 1.090 1.090 0
C6–H18 1.086 1.086 10
C7–H19 1.092 1.092 5
C7–H20 1.094 1.094 -19
C8–H21 1.090 1.090 -31
C8–H22 1.093 1.093 28
O9–H23 0.965 0.965 10